**Bond strengths (computed, gas phase, 298.15 K, some bonds left out, ±0.4 kcal/mol)**

**CN(C)CC(O)C(O)F**

bond	radicals formed	bond dissociation enthalpy (kcal/mol)
C-N	methyl radical ([CH3]) + C[N]CC(O)C(O)F	78.6
C-N	C[N]C + [CH2]C(O)C(O)F	82.8
C-C	[CH2]N(C)C + O[CH]C(O)F	82.4
C-O	CN(C)C[CH]C(O)F + hydroxyl radical ([OH])	97.0
C-C	CN(C)C[CH]O + O[CH]F	89.5
C-O	CN(C)CC(O)[CH]F + hydroxyl radical ([OH])	108.2
C-F	CN(C)CC(O)[CH]O + fluorine atom ([F])	118.4
C-H	[CH2]N(C)CC(O)C(O)F + hydrogen atom ([H])	95.1
C-H	CN(C)[CH]C(O)C(O)F + hydrogen atom ([H])	93.0
C-H	CN(C)C[C](O)C(O)F + hydrogen atom ([H])	94.9
O-H	CN(C)CC([O])C(O)F + hydrogen atom ([H])	107.5
C-H	CN(C)CC(O)[C](O)F + hydrogen atom ([H])	98.7
O-H	CN(C)CC(O)C([O])F + hydrogen atom ([H])	103.7

**C=C(CN)C1CC1**

bond	radicals formed	bond dissociation enthalpy (kcal/mol)
C-C	C=[C]C1CC1 + [CH2]N	90.3
C-N	[CH2]C(=C)C1CC1 + amino radical ([NH2])	73.0
C-C	C=[C]CN + [CH]1CC1	107.7
C-H	[CH]=C(CN)C1CC1 + hydrogen atom ([H])	111.9
C-H	C=C([CH]N)C1CC1 + hydrogen atom ([H])	78.9
N-H	C=C(C[NH])C1CC1 + hydrogen atom ([H])	100.3
C-H	C=C(CN)[C]1CC1 + hydrogen atom ([H])	96.2
C-H	C=C(CN)C1[CH]C1 + hydrogen atom ([H])	108.7

**CN(C)CC(=O)C(=O)O**

bond	radicals formed	bond dissociation enthalpy (kcal/mol)
C-N	methyl radical ([CH3]) + C[N]CC(=O)C(=O)O	80.2
C-N	C[N]C + [CH2]C(=O)C(=O)O	70.4
C-C	[CH2]N(C)C + O=[C]C(=O)O	77.8
C-C	CN(C)C[C]=O + O=[C]O	78.5
C-O	CN(C)CC(=O)[C]=O + hydroxyl radical ([OH])	104.7
C-H	[CH2]N(C)CC(=O)C(=O)O + hydrogen atom ([H])	92.8
C-H	CN(C)[CH]C(=O)C(=O)O + hydrogen atom ([H])	68.4

**C=CCC=NN**

bond	radicals formed	bond dissociation enthalpy (kcal/mol)
C-C	vinyl radical ([CH]=C) + [CH2]C=NN	83.7
C-C	allyl radical ([CH2]C=C) + [CH]=NN	78.4
N-N	C=CCC=[N] + amino radical ([NH2])	61.8
C-H	[CH]=CCC=NN + hydrogen atom ([H])	111.3
C-H	C=[C]CC=NN + hydrogen atom ([H])	107.6
C-H	C=C[CH]C=NN + hydrogen atom ([H])	74.6
C-H	C=CC[C]=NN + hydrogen atom ([H])	101.3
N-H	C=CCC=N[NH] + hydrogen atom ([H])	89.9

**CC(=O)NC1=CCCC1**

bond	radicals formed	bond dissociation enthalpy (kcal/mol)
C-C	methyl radical ([CH3]) + O=[C]NC1=CCCC1	88.0
C-N	acetyl radical (C[C]=O) + [NH]C1=CCCC1	79.5
C-N	CC([NH])=O + [C]1=CCCC1	113.1
C-H	[CH2]C(=O)NC1=CCCC1 + hydrogen atom ([H])	97.6
N-H	CC(=O)[N]C1=CCCC1 + hydrogen atom ([H])	91.5
C-H	CC(=O)NC1=[C]CCC1 + hydrogen atom ([H])	115.4
C-H	CC(=O)NC1=C[CH]CC1 + hydrogen atom ([H])	83.5
C-H	CC(=O)NC1=CC[CH]C1 + hydrogen atom ([H])	97.0
C-H	CC(=O)NC1=CCC[CH]1 + hydrogen atom ([H])	85.7

**COCC(C)C=O**

bond	radicals formed	bond dissociation enthalpy (kcal/mol)
C-O	methyl radical ([CH3]) + CC(C=O)C[O]	84.1
C-O	methoxy radical (C[O]) + [CH2]C(C)C=O	85.9
C-C	[CH2]OC + C[CH]C=O	75.7
C-C	COC[CH]C=O + methyl radical ([CH3])	81.1
C-C	C[CH]COC + formyl radical ([CH]=O)	82.8
C-H	[CH2]OCC(C)C=O + hydrogen atom ([H])	96.4
C-H	CO[CH]C(C)C=O + hydrogen atom ([H])	94.4
C-H	COC[C](C)C=O + hydrogen atom ([H])	87.6
C-H	[CH2]C(C=O)COC + hydrogen atom ([H])	102.3
C-H	COCC(C)[C]=O + hydrogen atom ([H])	89.2

**acetylacetylene (C#CC(C)=O)**

bond	radicals formed	bond dissociation enthalpy (kcal/mol)
C-C	[C]#C + acetyl radical (C[C]=O)	114.6
C-C	C#C[C]=O + methyl radical ([CH3])	84.4
C-H	[C]#CC(C)=O + hydrogen atom ([H])	132.0
C-H	C#CC([CH2])=O + hydrogen atom ([H])	96.0

**O=Cc1coc(Br)n1**

bond	radicals formed	bond dissociation enthalpy (kcal/mol)
C-C	formyl radical ([CH]=O) + Brc1n[c]co1	104.2
C-Br	O=Cc1co[c]n1 + bromine atom ([Br])	84.2
C-H	O=[C]c1coc(Br)n1 + hydrogen atom ([H])	92.2
C-H	O=Cc1[c]oc(Br)n1 + hydrogen atom ([H])	122.7